## Computed electron affinities of radicals (gas phase, 298.15 K, from a machine-learned potential, ±3 kJ/mol)

radical	anion	electron affinity (kJ/mol)
COc1cccc2c1[N]C(c1ccccc1)=C2	COc1cccc2cc(-c3ccccc3)[n-]c12	241
COc1cccc2c1[N]C(C#N)=C2	COc1cccc2cc(C#N)[n-]c12	301